**Conformers (computed, gas phase, atoms numbered as in the SMILES, hydrogens last, machine-learned potential, ±0.1 kcal/mol)**

c1ccc(C[P@@H]Oc2ccccc2)cc1:

| conformer | shape | ΔE (kcal/mol) |
| --- | --- | --- |
| 1 | C3-C4-C5-P6 81°; C4-C5-P6-O7 71°; C5-P6-O7-C8 -115°; P6-O7-C8-C9 -150° | 0.00 |
| 2 | C3-C4-C5-P6 77°; C4-C5-P6-O7 70°; C5-P6-O7-C8 46°; P6-O7-C8-C9 -145° | 0.41 |
| 3 | C3-C4-C5-P6 96°; C4-C5-P6-O7 -163°; C5-P6-O7-C8 51°; P6-O7-C8-C9 25° | 0.50 |
| 4 | C3-C4-C5-P6 89°; C4-C5-P6-O7 -160°; C5-P6-O7-C8 -101°; P6-O7-C8-C9 22° | 1.09 |
| 5 | C3-C4-C5-P6 -78°; C4-C5-P6-O7 -162°; C5-P6-O7-C8 -114°; P6-O7-C8-C9 -44° | 1.38 |

c1ccc(OC[P@@H]c2ccco2)cc1:

| conformer | shape | ΔE (kcal/mol) |
| --- | --- | --- |
| 1 | C3-C4-O5-C6 -2°; C4-O5-C6-P7 93°; O5-C6-P7-C8 -47°; C6-P7-C8-C9 84° | 0.00 |
| 2 | C3-C4-O5-C6 176°; C4-O5-C6-P7 -177°; O5-C6-P7-C8 80°; C6-P7-C8-C9 -129° | 0.12 |
| 3 | C3-C4-O5-C6 169°; C4-O5-C6-P7 -74°; O5-C6-P7-C8 -46°; C6-P7-C8-C9 83° | 0.35 |
| 4 | C3-C4-O5-C6 -179°; C4-O5-C6-P7 -78°; O5-C6-P7-C8 -172°; C6-P7-C8-C9 -126° | 0.76 |

c1coc([P@@H]CC2CC2)c1:

| conformer | shape | ΔE (kcal/mol) |
| --- | --- | --- |
| 1 | O3-C4-P5-C6 -52°; C4-P5-C6-C7 -74°; P5-C6-C7-C8 86° | 0.00 |
| 2 | O3-C4-P5-C6 -50°; C4-P5-C6-C7 -69°; P5-C6-C7-C8 -150° | 0.47 |
| 3 | O3-C4-P5-C6 -51°; C4-P5-C6-C7 166°; P5-C6-C7-C8 -85° | 0.63 |
| 4 | O3-C4-P5-C6 -51°; C4-P5-C6-C7 163°; P5-C6-C7-C8 148° | 0.85 |
| 5 | O3-C4-P5-C6 85°; C4-P5-C6-C7 51°; P5-C6-C7-C8 153° | 1.22 |

c1coc([P@@H]CC2CCC2)c1:

| conformer | shape | ΔE (kcal/mol) |
| --- | --- | --- |
| 1 | O3-C4-P5-C6 -48°; C4-P5-C6-C7 -75°; P5-C6-C7-C8 74° | 0.00 |
| 2 | O3-C4-P5-C6 -49°; C4-P5-C6-C7 -73°; P5-C6-C7-C8 -65° | 0.29 |
| 3 | O3-C4-P5-C6 83°; C4-P5-C6-C7 48°; P5-C6-C7-C8 65° | 0.84 |
| 4 | O3-C4-P5-C6 -49°; C4-P5-C6-C7 -75°; P5-C6-C7-C8 -172° | 1.18 |
| 5 | O3-C4-P5-C6 -49°; C4-P5-C6-C7 -79°; P5-C6-C7-C8 83° | 1.31 |

c1csc(C[P@@H]C2CCC2)c1:

| conformer | shape | ΔE (kcal/mol) |
| --- | --- | --- |
| 1 | S3-C4-C5-P6 -69°; C4-C5-P6-C7 -43°; C5-P6-C7-C8 -75° | 0.00 |
| 2 | S3-C4-C5-P6 -71°; C4-C5-P6-C7 -42°; C5-P6-C7-C8 -176° | 0.15 |
| 3 | S3-C4-C5-P6 -105°; C4-C5-P6-C7 71°; C5-P6-C7-C8 161° | 0.25 |
| 4 | S3-C4-C5-P6 -118°; C4-C5-P6-C7 63°; C5-P6-C7-C8 -89° | 0.59 |
| 5 | S3-C4-C5-P6 -105°; C4-C5-P6-C7 67°; C5-P6-C7-C8 159° | 0.97 |